**Heats of reaction (computed, gas phase, 298.15 K, ±3 kJ/mol)**

reaction	type	reaction enthalpy (kJ/mol)	ΔG (kJ/mol)
OB(O)C(c1ccccc1)c1ccncc1 + methane, C = Cc1ccncc1 + OB(O)Cc1ccccc1	exchange of groups with methane	3	-11
OB(O)C(c1ccccc1)c1ccncc1 + nitric acid, O[N+](=O)[O-] = O=[N+]([O-])c1ccccc1C(B(O)O)c1ccncc1 + water, O	nitration of the aromatic ring with nitric acid	-122	-112
OC(S)c1ccccc1 + chlorine, ClCl = OC(S)c1ccccc1Cl + hydrogen chloride, Cl	chlorination of the aromatic ring	-122	-119
OC(S)c1ccccc1 + methane, C = toluene, Cc1ccccc1 + OCS	exchange of groups with methane	21	9